Computed reaction enthalpies from bond strengths (isolated molecules, 298.15 K, bond dissociation enthalpies in kJ/mol, ±2 kJ/mol):

COP(=O)(OC)C1CCCCC1 + OO (hydrogen peroxide) -> COP(=O)(O)OC + OC1CCCCC1 (cyclohexanol): ΔH -331 kJ/mol
  broken: P-C in COP(=O)(OC)C1CCCCC1 379, O-O in OO (hydrogen peroxide) 210
  formed: P-O in COP(=O)(O)OC 518, C-O in OC1CCCCC1 (cyclohexanol) 402